Computed electron affinities of radicals (isolated molecules, 298.15 K, from a machine-learned potential, ±0.5 kcal/mol)

radical: anion | electron affinity (kcal/mol)
CCC(C)[NH]: CCC(C)[NH-] | 19.8
COCC(C)(C)[O]: COCC(C)(C)[O-] | 47.7
[NH]C(CCO)C[N+](=O)[O-]: [NH-]C(CCO)C[N+](=O)[O-] | 51.1
NC(CC[O])C[N+](=O)[O-]: NC(CC[O-])C[N+](=O)[O-] | 58.7
OC([S])c1cccs1: OC([S-])c1cccs1 | 62.5
[NH]c1ncno1: [NH-]c1ncno1 | 64.8
[O]c1ccc(C=O)s1: O=Cc1ccc([O-])s1 | 66.9